**Conformers, computed (gas phase, atoms numbered as in the SMILES, hydrogens last, from a machine-learned potential, ±0.4 kJ/mol)**

C#C[C@]1(B(O)OB(O)O)CC[C@@H](N)N[C@]1(C#C)S(N)(=O)=O

conformer	shape	ΔE (kJ/mol)
1	C2-C3-B4-O5 102°; C3-B4-O5-H23 1°; C3-B4-O6-B7 178°; B4-O6-B7-O8 179°; O6-B7-O8-H24 -180°; C2 on C3 equatorial; B4 on C3 axial; N13 on C12 equatorial; C16 on C15 equatorial; S18 on C15 axial; hydrogen bond O9-H···O5 1.96 Å	0.0
2	C2-C3-B4-O5 -167°; C3-B4-O5-H23 177°; C3-B4-O6-B7 25°; B4-O6-B7-O8 58°; O6-B7-O8-H24 -9°; C2 on C3 axial; B4 on C3 equatorial; N13 on C12 axial; C16 on C15 axial; S18 on C15 equatorial; hydrogen bond O8-H···O21 1.92 Å; hydrogen bond N14-H···O20 2.29 Å	17.6
3	C2-C3-B4-O5 -99°; C3-B4-O5-H23 175°; C3-B4-O6-B7 -177°; B4-O6-B7-O8 0°; O6-B7-O8-H24 180°; C2 on C3 equatorial; B4 on C3 axial; N13 on C12 equatorial; C16 on C15 equatorial; S18 on C15 axial; hydrogen bond O5-H···O8 1.97 Å	47.3
4	C2-C3-B4-O5 168°; C3-B4-O5-H23 -11°; C3-B4-O6-B7 140°; B4-O6-B7-O8 -34°; O6-B7-O8-H24 -180°	54.9
5	C2-C3-B4-O5 -4°; C3-B4-O5-H23 8°; C3-B4-O6-B7 -157°; B4-O6-B7-O8 4°; O6-B7-O8-H24 176°	66.1

C#C[C@]1(B(O)OB(O)O)CC[C@@H](N)N[C@@]1(C#C)S(N)(=O)=O

conformer	shape	ΔE (kJ/mol)
1	C2-C3-B4-O5 -20°; C3-B4-O5-H23 -175°; C3-B4-O6-B7 -47°; B4-O6-B7-O8 130°; O6-B7-O8-H24 172°; C2 on C3 equatorial; B4 on C3 axial; N13 on C12 equatorial; C16 on C15 axial; S18 on C15 equatorial; hydrogen bond O9-H···O21 1.98 Å; hydrogen bond N13-H···O8 2.27 Å	0.0
2	C2-C3-B4-O5 -8°; C3-B4-O5-H23 11°; C3-B4-O6-B7 -129°; B4-O6-B7-O8 -36°; O6-B7-O8-H24 1°; C2 on C3 equatorial; B4 on C3 axial; N13 on C12 equatorial; C16 on C15 axial; S18 on C15 equatorial; hydrogen bond O9-H···N13 2.13 Å	26.4
3	C2-C3-B4-O5 -151°; C3-B4-O5-H23 -180°; C3-B4-O6-B7 168°; B4-O6-B7-O8 -164°; O6-B7-O8-H24 4°; C2 on C3 equatorial; B4 on C3 axial; N13 on C12 equatorial; C16 on C15 axial; S18 on C15 equatorial; hydrogen bond O5-H···O9 1.98 Å	30.6
4	C2-C3-B4-O5 -116°; C3-B4-O5-H23 -179°; C3-B4-O6-B7 169°; B4-O6-B7-O8 12°; O6-B7-O8-H24 -176°; hydrogen bond O5-H···O8 2.00 Å	50.3